## Isomers (computed, isolated molecules, 298.15 K)

### C6H4FNO2 (±0.02 eV)

isomer: ΔH relative to the lowest isomer listed (eV)
- O=[N+]([O-])c1ccccc1F: 3.285
- O=C(O)c1cncc(F)c1: 0.000

### C12H16O2 (±0.01 eV)

- CC(C)[C@H]1CC[C@@H](c2ccco2)C1=O: 0.009
- CC(C)[C@H]1CC[C@H](c2ccco2)C1=O: 0.000

### C9H7ClF4 (±0.03 eV)

- F[C@H](CC(F)(F)F)c1ccc(Cl)cc1: 0.000
- F[C@H](Cc1ccc(Cl)cc1)C(F)(F)F: 0.089
- F[C@H](Cl)Cc1ccc(C(F)(F)F)cc1: 0.008

### C8H13N (±0.008 eV)

- C(=N\CC1CC1)/C1CC1: 0.000
- C(=N/CC1CC1)/C1CC1: 0.128

### C6H7FO3 (±0.02 eV)

- CC(=O)C(=O)CC(=O)CF: 1.069
- CC(=O)OC(=C=O)CCF: 1.696
- C=CO[C@H](/C=C/F)C(=O)O: 1.807
- CC(=O)[C@H]1C[C@H](F)OC1=O: 0.000
- O=C(O)CC(=O)/C=C/CF: 0.704
- O=C=C(CCF)CC(=O)O: 0.955

### C12H17NOS3 (±0.012 eV)

- NCCS[C@H]1CO[C@H](Sc2ccccc2)[C@H]1S: 0.038
- NCCS[C@H]1CO[C@H](Sc2ccccc2)[C@@H]1S: 0.057
- NCCS[C@H]1CO[C@@H](Sc2ccccc2)[C@H]1S: 0.212
- NCCS[C@H]1CO[C@@H](Sc2ccccc2)[C@@H]1S: 0.000

### C11H16O3 (±0.01 eV)

- C=C/C=C(\C(=O)OC)C(=O)C(C)(C)C: 0.063
- C=C/C=C(/C(=O)OC)C(=O)C(C)(C)C: 0.000

### C16H23N3O4S (±0.015 eV)

- NS(=O)(=O)[C@H]1OCCC[C@H]1NC(=O)Nc1cccc2c1CCCC2: 0.000
- NS(=O)(=O)[C@H]1OCCC[C@@H]1NC(=O)Nc1cccc2c1CCCC2: 0.127